Computed conformers (gas phase, atoms numbered as in the SMILES, hydrogens last, ±0.1 kcal/mol)

Cc1ccc2ccc(CN)nc2c1:

{"conformer": "1", "shape": "C7-C8-C9-N10 166°; C8-C9-N10-H23 47°", "relative_energy_kcal_per_mol": 0.00}
{"conformer": "2", "shape": "C7-C8-C9-N10 -50°; C8-C9-N10-H23 -69°", "relative_energy_kcal_per_mol": 0.50}
{"conformer": "3", "shape": "C7-C8-C9-N10 -60°; C8-C9-N10-H23 -176°", "relative_energy_kcal_per_mol": 2.83}

CNCSC:

{"conformer": "1", "shape": "C1-N2-C3-S4 -59°; N2-C3-S4-C5 -67°", "relative_energy_kcal_per_mol": 0.00}
{"conformer": "2", "shape": "C1-N2-C3-S4 -178°; N2-C3-S4-C5 -65°", "relative_energy_kcal_per_mol": 0.79}
{"conformer": "3", "shape": "C1-N2-C3-S4 75°; N2-C3-S4-C5 64°", "relative_energy_kcal_per_mol": 0.82}
{"conformer": "4", "shape": "C1-N2-C3-S4 -59°; N2-C3-S4-C5 94°", "relative_energy_kcal_per_mol": 0.85}
{"conformer": "5", "shape": "C1-N2-C3-S4 -64°; N2-C3-S4-C5 -178°", "relative_energy_kcal_per_mol": 1.51}